Calculated isomers of C8H13N5S (isolated molecules, 298.15 K, from a machine-learned potential, ±1 kJ/mol)

| isomer | relative enthalpy (kJ/mol) |
| --- | --- |
| C(=C/N1CCCCSC1)/c1nn[nH]n1 | 20 |
| C(=C\N1CCCCSC1)/c1nn[nH]n1 | 0 |